Computed positions (Å) and forces (eV/Å, ±0.009), distorted molecules. Atoms in the order of the SMILES, hydrogens last

CC/C=N\CCOC

Energy above the relaxed shape: 2.065 eV

atom	x (Å)	y (Å)	z (Å)	Fx (eV/Å)	Fy (eV/Å)	Fz (eV/Å)
C1	-1.321	-1.924	0.868	-0.036	0.000	-0.019
C2	-0.115	-1.969	-0.067	-0.136	0.066	0.083
C3	-0.433	-1.251	-1.348	-1.250	-1.054	-0.525
N4	0.141	-0.269	-1.915	-1.786	-0.796	1.365
C5	1.124	0.234	-1.071	5.914	3.392	-7.441
C6	0.927	1.549	-0.506	-1.036	0.224	1.390
O7	0.249	1.121	0.656	-0.772	1.151	1.380
C8	-0.247	2.212	1.396	-0.150	-0.063	0.237
H9	-1.137	-2.506	1.769	0.011	-0.013	0.017
H10	-2.209	-2.329	0.382	-0.004	-0.001	0.005
H11	-1.528	-0.895	1.157	-0.004	0.004	0.008
H12	0.749	-1.541	0.430	-0.060	-0.083	0.031
H13	0.115	-3.010	-0.312	-0.003	0.020	-0.041
H14	-1.322	-1.626	-1.859	0.129	-0.255	-0.101
H15	1.892	-0.347	-0.677	0.455	-1.351	1.452
H16	1.969	0.661	-2.123	-1.431	-0.826	2.435
H17	0.275	2.194	-1.105	0.059	-0.153	-0.144
H18	1.821	2.120	-0.229	0.102	-0.326	-0.169
H19	-0.962	2.793	0.807	0.000	0.001	0.002
H20	0.564	2.873	1.716	0.014	0.004	0.001
H21	-0.747	1.812	2.274	-0.021	0.058	0.033

Bond to hydrogen, length, relaxed length, force on H away from its neighbour:
C1–H9 1.088 1.088 0.023
C1–H10 1.090 1.090 0.001
C1–H11 1.089 1.089 0.007
C2–H12 1.085 1.085 -0.066
C2–H13 1.094 1.094 -0.010
C3–H14 1.092 1.092 0.030
C5–H15 1.040 1.094 1.640
C5–H16 1.415 1.088 -2.914
C6–H17 1.095 1.095 -0.046
C6–H18 1.096 1.096 -0.129
C8–H19 1.093 1.093 -0.001
C8–H20 1.094 1.094 0.013
C8–H21 1.087 1.087 0.015

C[Si](C)(C)[C@H](O)CCC(=O)O

Energy above the relaxed shape: 0.558 eV

atom	x (Å)	y (Å)	z (Å)	Fx (eV/Å)	Fy (eV/Å)	Fz (eV/Å)
C1	-2.233	1.764	-1.173	-0.193	-0.739	0.220
Si2	-0.594	1.413	-0.297	-0.308	1.153	0.013
C3	-0.805	1.722	1.551	-1.492	-2.176	-0.820
C4	0.764	2.605	-0.911	-3.390	-0.275	-2.007
C5	-0.119	-0.385	-0.653	0.885	1.175	1.929
O6	-1.132	-1.209	-0.132	-0.694	-1.286	2.447
C7	1.270	-0.712	-0.078	-0.354	-0.295	0.299
C8	1.561	-2.223	-0.117	0.151	0.493	-2.010
C9	0.941	-3.008	0.952	-1.276	0.248	1.922
O10	0.358	-2.582	1.943	0.542	-0.019	-0.894
O11	1.069	-4.318	0.777	0.725	-0.121	-1.155
H12	-2.114	1.690	-2.254	-0.061	-0.171	-0.044
H13	-3.033	1.063	-0.845	0.678	0.214	-0.304
H14	-2.639	2.743	-0.983	0.091	0.564	0.206
H15	-1.560	0.991	1.951	0.633	0.535	-0.286
H16	-1.194	2.677	1.778	-0.218	1.214	0.134
H17	0.099	1.538	2.057	1.156	-0.033	0.795
H18	0.408	3.634	-0.819	0.179	-0.088	0.057
H19	0.884	2.388	-1.990	0.221	0.238	0.422
H20	1.636	2.459	-0.414	2.660	-0.280	1.402
H21	-0.099	-0.524	-1.698	-0.073	-0.428	-1.346
H22	-1.038	-1.349	0.883	0.117	0.561	-2.656
H23	2.017	-0.143	-0.647	-0.059	-0.278	0.150
H24	1.320	-0.384	0.976	0.063	-0.069	-0.393
H25	1.205	-2.663	-1.103	0.507	0.458	1.103
H26	2.635	-2.406	-0.057	0.011	-0.076	-0.066
H27	0.637	-4.724	1.512	-0.500	-0.521	0.885

Bond to hydrogen, length, relaxed length, force on H away from its neighbour:
C1–H12 1.090 1.091 0.049
C1–H13 1.113 1.091 -0.712
C1–H14 1.077 1.091 0.515
C3–H15 1.124 1.090 -0.875
C3–H16 1.056 1.090 1.207
C3–H17 1.052 1.091 1.381
C4–H18 1.093 1.091 -0.136
C4–H19 1.107 1.092 -0.434
C4–H20 1.014 1.090 3.014
C5–H21 1.054 1.096 1.389
O6–H22 1.029 0.963 -2.686
C7–H23 1.098 1.091 -0.262
C7–H24 1.105 1.092 -0.392
C8–H25 1.137 1.091 -1.293
C8–H26 1.091 1.093 0.020
O11–H27 0.944 0.965 1.142

C=C[C@H](N/C=C\C#CC)C1CCC1

Energy above the relaxed shape: 0.871 eV

atom	x (Å)	y (Å)	z (Å)	Fx (eV/Å)	Fy (eV/Å)	Fz (eV/Å)
C1	0.629	-2.557	0.463	-0.003	0.004	-0.052
C2	0.620	-2.143	-0.804	-0.001	-0.006	0.091
C3	0.749	-0.709	-1.251	0.024	-0.011	-0.030
N4	0.922	0.227	-0.158	0.052	-0.011	-0.006
C5	2.161	0.375	0.416	-0.032	-0.033	-0.164
C6	2.374	0.708	1.707	-0.224	0.032	0.226
C7	1.292	0.840	2.620	-6.278	0.579	4.951
C8	0.240	0.931	3.433	10.816	-1.018	-8.621
C9	-0.793	1.038	4.279	-3.731	0.394	3.020
C10	-0.440	-0.323	-2.122	-0.020	0.007	0.004
C11	-0.524	1.099	-2.711	-0.001	-0.016	-0.010
C12	-2.054	1.033	-2.515	-0.007	-0.036	0.000
C13	-1.828	-0.094	-1.480	0.000	0.012	-0.031
H14	0.509	-3.604	0.702	0.008	0.020	-0.003
H15	0.765	-1.870	1.288	-0.001	-0.003	0.000
H16	0.492	-2.869	-1.601	-0.003	-0.007	-0.020
H17	1.646	-0.624	-1.875	-0.003	0.002	0.003
H18	0.171	0.227	0.519	-0.021	0.007	0.041
H19	2.997	0.248	-0.259	-0.011	-0.002	0.016
H20	3.381	0.879	2.051	0.008	0.004	0.025
H21	-1.710	1.268	3.738	-0.212	0.028	0.138
H22	-0.946	0.111	4.827	-0.208	-0.046	0.202
H23	-0.619	1.835	5.000	-0.169	0.060	0.183
H24	-0.534	-1.061	-2.921	0.003	-0.004	-0.003
H25	-0.070	1.815	-2.028	0.009	0.016	0.012
H26	-0.138	1.256	-3.717	-0.004	0.003	0.001
H27	-2.552	0.651	-3.406	0.007	0.014	0.009
H28	-2.563	1.933	-2.180	-0.003	0.009	0.004
H29	-2.525	-0.929	-1.463	0.002	0.005	0.010
H30	-1.743	0.320	-0.475	0.004	-0.002	0.006

Bond to hydrogen, length, relaxed length, force on H away from its neighbour:
C1–H14 1.081 1.081 -0.021
C1–H15 1.082 1.082 -0.002
C2–H16 1.086 1.086 0.020
C3–H17 1.096 1.096 -0.004
N4–H18 1.011 1.011 0.043
C5–H19 1.082 1.082 -0.018
C6–H20 1.078 1.078 0.016
C9–H21 1.089 1.089 0.116
C9–H22 1.088 1.088 0.170
C9–H23 1.089 1.089 0.138
C10–H24 1.092 1.092 0.005
C11–H25 1.089 1.089 0.022
C11–H26 1.089 1.089 -0.002
C12–H27 1.090 1.090 -0.015
C12–H28 1.087 1.087 0.010
C13–H29 1.088 1.088 -0.005
C13–H30 1.090 1.090 0.005